Conformers of C=CN(C(=O)O)C1CC1, computed (isolated molecules, atoms numbered as in the SMILES, hydrogens last, machine-learned potential, ±0.4 kJ/mol):

conformer: shape, ΔE (kJ/mol)
1: C1-C2-N3-C4 166°; C2-N3-C4-O5 10°; N3-C4-O6-H13 -180°; C2-N3-C7-C8 -132°, 0.0
2: C1-C2-N3-C4 8°; C2-N3-C4-O5 -10°; N3-C4-O6-H13 179°; C2-N3-C7-C8 53°, 11.8
3: C1-C2-N3-C4 165°; C2-N3-C4-O5 11°; N3-C4-O6-H13 -1°; C2-N3-C7-C8 -133°, 16.0
4: C1-C2-N3-C4 10°; C2-N3-C4-O5 168°; N3-C4-O6-H13 180°; C2-N3-C7-C8 125°, 17.2
5: C1-C2-N3-C4 -179°; C2-N3-C4-O5 0°; N3-C4-O6-H13 -180°; C2-N3-C7-C8 37°, 26.5